Computed conformers (gas phase, atoms numbered as in the SMILES, hydrogens last, machine-learned potential, ±0.4 kJ/mol)

C#C[C@H]1C[C@H](CC)[C@@H](C#N)[C@H]1C(F)(F)F:

conformer: shape | relative energy (kJ/mol)
1: C4-C5-C6-C7 175°; C8-C11-C12-F13 -57° | 0.00
2: C4-C5-C6-C7 68°; C8-C11-C12-F13 63° | 2.59
3: C4-C5-C6-C7 -56°; C8-C11-C12-F13 -58° | 4.91
4: C4-C5-C6-C7 -179°; C8-C11-C12-F13 175° | 4.93
5: C4-C5-C6-C7 -62°; C8-C11-C12-F13 -59° | 6.63

O=C(N[C@H]1CC[C@H]2CC[C@H]21)c1ccccc1:

1: O1-C2-N3-C4 -4°; C2-N3-C4-C5 162°; O1-C2-C11-C12 -159° | 0.00
2: O1-C2-N3-C4 0°; C2-N3-C4-C5 160°; O1-C2-C11-C12 -25° | 0.39
3: O1-C2-N3-C4 5°; C2-N3-C4-C5 176°; O1-C2-C11-C12 -21° | 11.72
4: O1-C2-N3-C4 -1°; C2-N3-C4-C5 76°; O1-C2-C11-C12 160° | 14.37
5: O1-C2-N3-C4 149°; C2-N3-C4-C5 -179°; O1-C2-C11-C12 133° | 16.81

O=C(N[C@H]1CC[C@H]2CC[C@@H]21)c1ccccc1:

1: O1-C2-N3-C4 -4°; C2-N3-C4-C5 75°; O1-C2-C11-C12 -155° | 0.00
2: O1-C2-N3-C4 -5°; C2-N3-C4-C5 169°; O1-C2-C11-C12 -159° | 0.35
3: O1-C2-N3-C4 3°; C2-N3-C4-C5 -59°; O1-C2-C11-C12 156° | 3.36
4: O1-C2-N3-C4 157°; C2-N3-C4-C5 -162°; O1-C2-C11-C12 -45° | 14.35
5: O1-C2-N3-C4 -150°; C2-N3-C4-C5 61°; O1-C2-C11-C12 -132° | 17.28